Distorted molecules: calculated positions (Å), displacements from the relaxed shape (Å), forces (eV/Å, ±0.009) and work on the way back, half of force times distance (eV); atoms in the order of the SMILES, hydrogens last

C=C(/C=C\C(C)(C)C)c1ccc(F)cc1

{"atoms": ["C", "C", "C", "C", "C", "C", "C", "C", "C", "C", "C", "C", "F", "C", "C", "H", "H", "H", "H", "H", "H", "H", "H", "H", "H", "H", "H", "H", "H", "H", "H", "H"],
 "positions": [[0.202, 2.188, 0.567], [0.038, 0.918, 0.959], [-1.259, 0.225, 0.784], [-1.894, -0.126, -0.342], [-1.508, -0.036, -1.8], [-1.963, -1.342, -2.462], [-0.013, 0.133, -2.063], [-2.278, 1.127, -2.437], [1.106, 0.164, 1.656], [1.16, -1.228, 1.558], [2.165, -1.958, 2.181], [2.825, -1.068, 2.731], [4.091, -1.97, 3.526], [3.091, 0.101, 3.053], [2.079, 0.813, 2.424], [1.144, 2.704, 0.691], [-0.609, 2.729, 0.1], [-1.751, -0.034, 1.717], [-2.87, -0.581, -0.195], [-1.429, -2.196, -2.043], [-3.032, -1.504, -2.316], [-1.768, -1.309, -3.535], [0.57, -0.616, -1.524], [0.348, 1.113, -1.77], [0.177, 0.006, -3.13], [-3.35, 1.02, -2.275], [-2.097, 1.154, -3.513], [-1.962, 2.079, -2.013], [0.407, -1.746, 0.98], [2.216, -3.034, 2.106], [3.841, 0.594, 3.653], [2.031, 1.885, 2.552]],
 "displacements": [[0.0, 0.0, 0.0], [0.0, 0.0, 0.0], [0.0, 0.0, 0.0], [0.0, 0.0, 0.0], [0.0, 0.0, 0.0], [0.0, 0.0, 0.0], [0.0, 0.0, 0.0], [0.0, 0.0, 0.0], [0.0, 0.0, 0.0], [0.0, 0.0, 0.0], [0.0, 0.0, 0.0], [-0.292, 0.208, -0.183], [0.0, 0.0, 0.0], [0.0, 0.0, 0.0], [0.0, 0.0, 0.0], [0.0, 0.0, 0.0], [0.0, 0.0, 0.0], [0.0, 0.0, 0.0], [0.0, 0.0, 0.0], [0.0, 0.0, 0.0], [0.0, 0.0, 0.0], [0.0, 0.0, 0.0], [0.0, 0.0, 0.0], [0.0, 0.0, 0.0], [0.0, 0.0, 0.0], [0.0, 0.0, 0.0], [0.0, 0.0, 0.0], [0.0, 0.0, 0.0], [0.0, 0.0, 0.0], [0.0, 0.0, 0.0], [0.0, 0.0, 0.0], [0.0, 0.0, 0.0]],
 "forces": [[-0.007, -0.038, 0.008], [-0.04, 0.068, -0.029], [-0.008, -0.036, -0.027], [0.03, 0.014, 0.035], [-0.016, -0.002, -0.029], [0.004, 0.009, 0.014], [-0.004, -0.008, -0.032], [0.035, 0.004, -0.023], [-0.21, 0.177, -0.106], [-1.668, -0.205, -1.182], [-5.565, -3.597, -4.25], [10.092, -6.766, 6.26], [-1.691, 1.2, -1.062], [-0.556, 7.523, 0.439], [-0.688, 1.876, -0.253], [0.01, 0.011, -0.005], [0.009, -0.015, 0.013], [0.0, 0.0, 0.005], [-0.01, 0.001, -0.002], [0.001, -0.011, -0.003], [-0.008, -0.001, 0.0], [0.003, -0.004, 0.004], [0.005, -0.011, 0.004], [0.011, 0.022, 0.001], [-0.003, -0.002, 0.022], [-0.024, 0.0, 0.002], [-0.002, -0.002, 0.018], [-0.003, 0.004, 0.007], [-0.12, 0.08, -0.074], [0.493, 0.332, 0.369], [0.043, -0.706, -0.052], [-0.114, 0.078, -0.074]],
 "work": [[0.0], [0.0], [0.0], [0.0], [0.0], [0.0], [0.0], [0.0], [0.0], [0.0], [0.0], [2.75], [0.0], [0.0], [0.0], [0.0], [0.0], [0.0], [0.0], [0.0], [0.0], [0.0], [0.0], [0.0], [0.0], [0.0], [0.0], [0.0], [0.0], [0.0], [0.0], [0.0]]}

Sum of the work: 2.750 eV. Energy above the relaxed shape: 3.499 eV

C/C(=C/c1ccc([N+](=O)[O-])cc1)CC(=O)O

{"atoms": ["C", "C", "C", "C", "C", "C", "C", "N", "O", "O", "C", "C", "C", "C", "O", "O", "H", "H", "H", "H", "H", "H", "H", "H", "H", "H", "H"],
 "positions": [[0.053, -1.978, -2.926], [0.016, -1.192, -1.55], [-0.788, -0.258, -1.307], [-0.815, 0.543, -0.089], [0.23, 1.118, 0.504], [0.103, 1.866, 1.678], [-1.08, 2.056, 2.203], [-1.217, 2.82, 3.501], [-2.306, 2.977, 3.879], [-0.168, 3.326, 3.89], [-2.206, 1.552, 1.648], [-2.195, 0.743, 0.44], [1.076, -1.728, -0.651], [2.472, -1.358, -0.883], [2.721, -0.443, -1.512], [3.307, -2.179, -0.281], [1.036, -1.897, -3.355], [-0.645, -1.521, -3.586], [-0.152, -2.979, -2.839], [-1.548, -0.083, -2.106], [1.214, 0.991, 0.013], [0.985, 2.253, 2.052], [-3.187, 1.735, 2.126], [-3.01, 0.312, 0.027], [0.869, -1.445, 0.419], [1.023, -2.901, -0.56], [4.285, -1.78, -0.526]],
 "displacements": [[-0.013, -0.003, 0.001], [-0.035, 0.089, 0.05], [0.03, 0.037, 0.032], [0.081, 0.04, 0.014], [-0.012, 0.04, 0.034], [-0.046, 0.028, 0.05], [0.019, 0.034, 0.001], [-0.012, -0.005, 0.076], [0.01, 0.005, -0.033], [0.007, 0.029, 0.005], [0.046, 0.066, -0.002], [-0.053, 0.01, -0.052], [0.03, 0.071, -0.05], [0.012, 0.007, 0.012], [-0.059, -0.04, 0.03], [-0.051, -0.002, 0.022], [-0.006, -0.043, 0.047], [0.045, 0.049, 0.01], [-0.044, 0.068, -0.031], [0.003, -0.028, -0.006], [0.013, 0.032, 0.031], [-0.03, -0.042, -0.026], [0.017, 0.071, 0.001], [0.02, 0.003, -0.017], [0.05, 0.015, 0.008], [-0.004, -0.012, 0.022], [0.056, 0.032, -0.025]],
 "forces": [[0.219, 3.199, 1.56], [4.448, -5.64, -3.08], [-3.3, 3.425, -0.297], [-5.62, -0.69, -0.665], [2.39, 0.518, 0.203], [2.502, -1.087, -2.301], [-1.671, 0.669, 2.375], [3.84, -0.321, -3.71], [-3.439, 0.715, 2.386], [-0.461, -0.079, 0.857], [-3.733, -2.199, -2.424], [6.152, 3.106, 3.523], [-1.737, -2.958, 3.017], [-2.751, -3.902, 2.202], [2.77, 5.644, -3.77], [4.813, 0.842, -0.42], [0.488, 0.218, -0.145], [-0.55, 0.267, -0.674], [-0.646, -2.423, 0.548], [0.448, 0.263, 0.944], [-0.573, 0.245, 0.544], [1.327, 0.865, 1.066], [0.822, -0.068, -0.246], [-2.424, -1.122, -1.188], [0.159, -0.056, -0.802], [-0.05, 2.069, -0.489], [-3.419, -1.5, 0.984]],
 "work": [[0.005], [0.406], [-0.009], [0.246], [0.001], [0.13], [0.003], [0.163], [0.055], [0.001], [0.156], [0.239], [0.206], [0.017], [0.251], [0.128], [0.01], [0.009], [0.077], [0.006], [-0.009], [0.052], [-0.004], [0.016], [0.0], [0.018], [0.132]]}

Sum of the work: 2.304 eV. Energy above the relaxed shape: 2.302 eV

C#CC(=N)Cc1ccccc1

{"atoms": ["C", "C", "C", "N", "C", "C", "C", "C", "C", "C", "C", "H", "H", "H", "H", "H", "H", "H", "H", "H"],
 "positions": [[-2.672, 1.019, -1.636], [-1.456, 0.799, -1.816], [-0.124, 0.549, -2.082], [0.606, 1.325, -2.893], [0.521, -0.634, -1.46], [0.476, -0.602, 0.053], [1.352, 0.396, 0.674], [1.351, 0.493, 2.016], [0.532, -0.263, 2.875], [-0.399, -1.13, 2.302], [-0.342, -1.319, 0.827], [-3.667, 1.129, -1.445], [0.045, 2.103, -3.173], [0.009, -1.614, -1.721], [1.5, -0.785, -1.884], [2.059, 0.969, 0.078], [1.993, 1.28, 2.504], [0.531, -0.172, 3.866], [-0.992, -1.743, 2.787], [-1.034, -1.954, 0.364]],
 "displacements": [[0.024, 0.074, 0.004], [0.066, 0.024, 0.043], [-0.005, -0.008, 0.034], [0.009, -0.015, -0.063], [0.017, 0.018, 0.009], [-0.027, -0.075, 0.018], [0.002, 0.001, 0.022], [0.004, -0.047, -0.017], [0.038, -0.029, 0.06], [-0.044, 0.022, 0.094], [0.008, -0.025, 0.004], [0.062, 0.021, 0.006], [0.015, -0.009, 0.004], [0.065, -0.073, 0.042], [-0.019, -0.051, -0.032], [0.05, -0.03, 0.036], [-0.017, 0.026, 0.004], [0.038, -0.048, -0.024], [0.028, 0.013, -0.021], [-0.021, 0.053, 0.013]],
 "forces": [[5.374, -0.987, -0.778], [-5.401, 1.061, 0.895], [3.14, 1.366, -2.311], [-0.813, -2.183, 2.095], [-1.024, -2.622, 0.246], [2.828, 3.101, -0.575], [-0.81, -1.744, -1.39], [1.078, 1.782, 2.375], [-1.537, -1.217, -4.391], [4.181, 2.489, -4.97], [-0.762, 0.443, 3.4], [-1.902, 0.306, 0.332], [-0.583, 0.636, -0.383], [0.032, 1.243, -0.132], [0.573, 0.436, 0.167], [-0.378, -0.051, 0.003], [-0.536, -1.009, -0.588], [0.315, 0.618, 3.761], [-2.882, -2.609, 2.674], [-0.893, -1.058, -0.429]],
 "work": [[-0.026], [0.146], [0.053], [0.053], [0.031], [0.16], [0.017], [0.06], [0.143], [0.298], [0.002], [0.055], [0.008], [0.047], [0.019], [0.009], [0.01], [0.054], [0.085], [0.021]]}

Sum of the work: 1.245 eV. Energy above the relaxed shape: 1.237 eV